**Conformers, calculated (gas phase, atoms numbered as in the SMILES, hydrogens last, machine-learned potential, ±0.004 eV)**

CC(=O)c1coc(C(N)=O)n1

conformer: shape | relative energy (eV)
1: C1-C2-C4-C5 180°; O6-C7-C8-N9 179°; C7-C8-N9-H16 -179° | 0.000
2: C1-C2-C4-C5 0°; O6-C7-C8-N9 179°; C7-C8-N9-H16 1° | 0.100
3: C1-C2-C4-C5 180°; O6-C7-C8-N9 1°; C7-C8-N9-H16 -2° | 0.123
4: C1-C2-C4-C5 0°; O6-C7-C8-N9 0°; C7-C8-N9-H16 180° | 0.307

CC(=O)N[C@@]1(CCCc2ccccn2)CCc2cnsc21

1: C1-C2-N4-C5 179°; C2-N4-C5-C6 -174°; N4-C5-C6-C7 -76°; C5-C6-C7-C8 63°; C6-C7-C8-C9 65°; hydrogen bond N4-H···N14 1.97 Å | 0.000
2: C1-C2-N4-C5 179°; C2-N4-C5-C6 -59°; N4-C5-C6-C7 -48°; C5-C6-C7-C8 -166°; C6-C7-C8-C9 66° | 0.085
3: C1-C2-N4-C5 179°; C2-N4-C5-C6 -59°; N4-C5-C6-C7 -51°; C5-C6-C7-C8 -179°; C6-C7-C8-C9 180° | 0.117
4: C1-C2-N4-C5 -180°; C2-N4-C5-C6 64°; N4-C5-C6-C7 61°; C5-C6-C7-C8 -178°; C6-C7-C8-C9 178° | 0.147
5: C1-C2-N4-C5 -175°; C2-N4-C5-C6 -68°; N4-C5-C6-C7 -77°; C5-C6-C7-C8 58°; C6-C7-C8-C9 58° | 0.147

C[C@@H]([C@@H]1CC[C@@H]2CCCS[C@H]2N1)[C@@]12CCC[C@H]1CC2

1: C1-C2-C3-C4 -60°; C1-C2-C13-C14 -75° | 0.000
2: C1-C2-C3-C4 42°; C1-C2-C13-C14 82° | 0.028
3: C1-C2-C3-C4 -45°; C1-C2-C13-C14 77° | 0.061
4: C1-C2-C3-C4 -50°; C1-C2-C13-C14 76° | 0.080

C[C@@H]([C@@H]1CC[C@H]2CCCS[C@@H]2N1)[C@]12CCC[C@@H]1CC2

1: C1-C2-C3-C4 41°; C1-C2-C13-C14 157°; C2 on C3 equatorial; C7 on C6 equatorial; S10 on C11 equatorial; C5 on C6 equatorial; N12 on C11 equatorial | 0.000
2: C1-C2-C3-C4 42°; C1-C2-C13-C14 -77°; C2 on C3 equatorial; C7 on C6 equatorial; S10 on C11 equatorial; C5 on C6 equatorial; N12 on C11 equatorial | 0.107
3: C1-C2-C3-C4 41°; C1-C2-C13-C14 -77°; C2 on C3 equatorial; C7 on C6 equatorial; S10 on C11 equatorial; C5 on C6 equatorial; N12 on C11 equatorial | 0.151
4: C1-C2-C3-C4 -68°; C1-C2-C13-C14 145° | 0.164
5: C1-C2-C3-C4 -153°; C1-C2-C13-C14 -60°; C2 on C3 equatorial; C7 on C6 equatorial; S10 on C11 equatorial; C5 on C6 equatorial; N12 on C11 equatorial | 0.210

CC(C)[C@@H](C#N)COc1ccccc1

1: C1-C2-C4-C5 -63°; C2-C4-C7-O8 58°; C4-C7-O8-C9 -178°; C7-O8-C9-C10 179° | 0.000
2: C1-C2-C4-C5 -63°; C2-C4-C7-O8 53°; C4-C7-O8-C9 76°; C7-O8-C9-C10 -173° | 0.031
3: C1-C2-C4-C5 61°; C2-C4-C7-O8 -53°; C4-C7-O8-C9 178°; C7-O8-C9-C10 4° | 0.041
4: C1-C2-C4-C5 -64°; C2-C4-C7-O8 166°; C4-C7-O8-C9 -180°; C7-O8-C9-C10 -1° | 0.042

O=C(N[C@@H]1CCC[C@@H](Sc2cc[nH]n2)C1)C1CCOCC1

1: O1-C2-N3-C4 -1°; C2-N3-C4-C5 -78°; C7-C8-S9-C10 -75°; C8-S9-C10-C11 170°; O1-C2-C16-C17 121°; N3 on C4 axial; S9 on C8 equatorial; C2 on C16 axial | 0.000
2: O1-C2-N3-C4 -163°; C2-N3-C4-C5 -157°; C7-C8-S9-C10 -177°; C8-S9-C10-C11 75°; O1-C2-C16-C17 18°; N3 on C4 equatorial; S9 on C8 axial; C2 on C16 axial | 0.036
3: O1-C2-N3-C4 0°; C2-N3-C4-C5 -76°; C7-C8-S9-C10 68°; C8-S9-C10-C11 99°; O1-C2-C16-C17 119°; N3 on C4 axial; S9 on C8 equatorial; C2 on C16 axial | 0.052
4: O1-C2-N3-C4 -179°; C2-N3-C4-C5 -166°; C7-C8-S9-C10 -168°; C8-S9-C10-C11 80°; O1-C2-C16-C17 74°; N3 on C4 axial; S9 on C8 equatorial; C2 on C16 axial | 0.116
5: O1-C2-N3-C4 164°; C2-N3-C4-C5 -79°; C7-C8-S9-C10 55°; C8-S9-C10-C11 -154°; O1-C2-C16-C17 104°; N3 on C4 axial; S9 on C8 equatorial; C2 on C16 axial | 0.201